## Conformers, calculated (gas phase, atoms numbered as in the SMILES, hydrogens last, ±0.004 eV)

### O=C[C@@H]1[C@@H]2CCCSCS[C@@H]2N[C@@H]1S(=O)(=O)N[C@@H]1CN1

conformer: shape | ΔE (eV)
- 1: O1-C2-C3-C4 -146°; N12-C13-S14-O15 62°; C13-S14-N17-C18 -71°; S14-N17-C18-C19 146°; hydrogen bond N17-H···O1 2.13 Å | 0.000
- 2: O1-C2-C3-C4 137°; N12-C13-S14-O15 41°; C13-S14-N17-C18 -75°; S14-N17-C18-C19 144°; hydrogen bond N17-H···O1 2.04 Å | 0.110
- 3: O1-C2-C3-C4 -144°; N12-C13-S14-O15 61°; C13-S14-N17-C18 -139°; S14-N17-C18-C19 -79°; hydrogen bond N17-H···O1 2.28 Å | 0.192
- 4: O1-C2-C3-C4 -98°; N12-C13-S14-O15 -48°; C13-S14-N17-C18 84°; S14-N17-C18-C19 -101° | 0.197
- 5: O1-C2-C3-C4 22°; N12-C13-S14-O15 -52°; C13-S14-N17-C18 63°; S14-N17-C18-C19 -88° | 0.276

### O=C[C@@H]1[C@@H]2CCCSCS[C@H]2N[C@@H]1S(=O)(=O)N[C@@H]1CN1

- 1: O1-C2-C3-C4 -102°; N12-C13-S14-O15 174°; C13-S14-N17-C18 -96°; S14-N17-C18-C19 163°; hydrogen bond N12-H···N20 2.20 Å | 0.000
- 2: O1-C2-C3-C4 -119°; N12-C13-S14-O15 180°; C13-S14-N17-C18 -121°; S14-N17-C18-C19 -81° | 0.019
- 3: O1-C2-C3-C4 29°; N12-C13-S14-O15 -52°; C13-S14-N17-C18 65°; S14-N17-C18-C19 -88° | 0.023
- 4: O1-C2-C3-C4 12°; N12-C13-S14-O15 -70°; C13-S14-N17-C18 -89°; S14-N17-C18-C19 149° | 0.064
- 5: O1-C2-C3-C4 -104°; N12-C13-S14-O15 160°; C13-S14-N17-C18 -105°; S14-N17-C18-C19 -79° | 0.104

### O=C[C@@H]1[C@@H]2CCN[C@@H]2CC[C@@H]1[N+](=O)[O-]

- 1: O1-C2-C3-C4 -79°; C10-C11-N12-O13 -28°; C2 on C3 axial; C5 on C4 equatorial; N7 on C8 axial; N12 on C11 equatorial | 0.000
- 2: O1-C2-C3-C4 139°; C10-C11-N12-O13 19°; C2 on C3 axial; C5 on C4 equatorial; N7 on C8 axial; N12 on C11 equatorial | 0.009
- 3: O1-C2-C3-C4 -12°; C10-C11-N12-O13 -170°; C2 on C3 equatorial; C5 on C4 axial; N7 on C8 equatorial; N12 on C11 axial | 0.056
- 4: O1-C2-C3-C4 -11°; C10-C11-N12-O13 -171°; C2 on C3 equatorial; C5 on C4 axial; N7 on C8 equatorial; N12 on C11 axial | 0.075
- 5: O1-C2-C3-C4 -16°; C10-C11-N12-O13 60° | 0.125

### O=C[C@@H]1[C@@H]2CCN[C@@H]2CC[C@H]1[N+](=O)[O-]

- 1: O1-C2-C3-C4 144°; C10-C11-N12-O13 161°; C2 on C3 axial; C5 on C4 equatorial; N7 on C8 axial; N12 on C11 axial | 0.000
- 2: O1-C2-C3-C4 114°; C10-C11-N12-O13 97°; C2 on C3 equatorial; C5 on C4 axial; N7 on C8 equatorial; N12 on C11 equatorial | 0.017
- 3: O1-C2-C3-C4 115°; C10-C11-N12-O13 116° | 0.088
- 4: O1-C2-C3-C4 -84°; C10-C11-N12-O13 47°; C2 on C3 equatorial; C5 on C4 axial; N7 on C8 equatorial; N12 on C11 equatorial | 0.115